Enthalpies of isomers, calculated (gas phase, 298.15 K, ±0.01 eV):

**C3H3ClN2S**

isomer: enthalpy above the lowest of these (eV)
Nc1csc(Cl)n1: 0.112
Nc1nc(Cl)cs1: 0.000
ClCc1cnns1: 1.067
Sc1nc(Cl)c[nH]1: 0.209
ClCc1ncns1: 0.150
Sc1cc(Cl)n[nH]1: 0.682

**C5H9NO3S**

O=[N+]([O-])[C@@H]1CCC[C@H](S)O1: 0.057
O=[N+]([O-])[C@@H]1CCC[C@@H](S)O1: 0.000

**C6H7BrN2O3**

CC(=O)N[C@@H]1C(=O)NC(=O)[C@H]1Br: 0.000
CC(=O)N[C@@H]1C(=O)NC(=O)[C@@H]1Br: 0.011